## Calculated reaction enthalpies from bond strengths (gas phase, 298.15 K, bond dissociation enthalpies in kcal/mol, from a machine-learned potential, ±0.5 kcal/mol)

NC1CC(=O)N(C=O)C1 + Br -> NC1CC(=O)N(Br)C1 + C=O
Broken: N-C in NC1CC(=O)N(C=O)C1 101.4, Br-H in Br 87.2
Formed: N-Br in NC1CC(=O)N(Br)C1 54.2, C-H in C=O 88.1
ΔH = 188.6 - 142.3 = 46.3 kcal/mol